Calculated electron affinities of radicals (gas phase, 298.15 K, from a machine-learned potential, ±3 kJ/mol)

radical	anion	electron affinity (kJ/mol)
[CH2]C(=O)NCNc1cccc(C(=O)O)c1	[CH2-]C(=O)NCNc1cccc(C(=O)O)c1	194
CC(=O)[N]CNc1cccc(C(=O)O)c1	CC(=O)[N-]CNc1cccc(C(=O)O)c1	310
CC(=O)NC[N]c1cccc(C(=O)O)c1	CC(=O)NC[N-]c1cccc(C(=O)O)c1	222
CC(=O)NCNc1cccc(C([O])=O)c1	CC(=O)NCNc1cccc(C(=O)[O-])c1	361
[CH2]C(=O)NCNc1cccc(C(C)(C)C)c1	[CH2-]C(=O)NCNc1cccc(C(C)(C)C)c1	182
CC(=O)[N]CNc1cccc(C(C)(C)C)c1	CC(=O)[N-]CNc1cccc(C(C)(C)C)c1	294
CC(=O)NC[N]c1cccc(C(C)(C)C)c1	CC(=O)NC[N-]c1cccc(C(C)(C)C)c1	192